# Computed proton affinities (isolated molecules, 298.15 K, ±2 kJ/mol)

## O=C1CC(F)CCN1S

| ion formed | atom | proton affinity (kJ/mol) |
| --- | --- | --- |
| [OH+]=C1CC(F)CCN1S | O | 897.0 |

## CSC1(C#N)CCCO1

| ion formed | atom | proton affinity (kJ/mol) |
| --- | --- | --- |
| C[SH+]C1(C#N)CCCO1 | S | 808.9 |
| CSC1(C#[NH+])CCCO1 | N | 805.9 |
| CSC1(C#N)CCC[OH+]1 | O | 790.2 |

## OB(O)C1COOO1

| ion formed | atom | proton affinity (kJ/mol) |
| --- | --- | --- |
| OB(O)C1CO[OH+]O1 | O | 709.1 |